## Enthalpies of isomers, computed (gas phase, 298.15 K)

### C9H17NO2 (±2 kJ/mol)

isomer: relative enthalpy (kJ/mol)
CO[C@]12CCC[C@@H](NO)[C@H]1CC2: 347.4
C[C@H]1CCC[C@H](/C=N/O)COC1: 309.8
CON[C@]12CCCC[C@H]1CCO2: 276.1
CCO[C@]12C[C@H]1CCO[C@H]2CN: 261.5
CN1CC[C@H]2OC[C@H](CO)[C@H]2C1: 181.3
CCC(=O)[C@]1(N(C)C)CCCO1: 177.3
OCC[C@H]1CCC[C@@H]2OCN[C@H]12: 137.0
C[C@H](O)[C@]1(O)C[C@H]2CCN[C@H]2C1: 92.1
CC[C@H]1CC[C@H](NC(C)=O)OC1: 60.1
NC(=O)CCOC1CCCCC1: 53.1
CC(=O)NC1(O)CCCCCC1: 28.3
CC1(C)CC[C@](C)(O)[C@@H]1C(N)=O: 0.0

### C13H14 (±1 kJ/mol)

C#CC/C=C\c1cccc(CC)c1: 6.3
C#CC/C=C/c1cccc(CC)c1: 0.0

### C11H14O3 (±1 kJ/mol)

COC/C=C/OCOc1ccccc1: 5.7
COC/C=C\OCOc1ccccc1: 0.0